Proton affinities (computed, isolated molecules, 298.15 K, ±0.02 eV)

CC#CN(C(=O)O)c1ccc(C#N)cc1

| ion formed | atom | proton affinity (eV) |
| --- | --- | --- |
| CC#CN(C(O)=[OH+])c1ccc(C#N)cc1 | O | 8.644 |
| CC#CN(C(=O)O)c1ccc(C#[NH+])cc1 | N | 8.638 |
| CC#CN(C(=O)[OH2+])c1ccc(C#N)cc1 | O | 7.378 |

CC#CN(C(=O)O)c1ccco1

| ion formed | atom | proton affinity (eV) |
| --- | --- | --- |
| CC#CN(C(O)=[OH+])c1ccco1 | O | 8.855 |
| CC#CN(C(=O)[OH2+])c1ccco1 | O | 7.611 |

CC#CN(C(C)=O)C(=O)O

| ion formed | atom | proton affinity (eV) |
| --- | --- | --- |
| CC#CN(C(=O)O)C(C)=[OH+] | O | 8.857 |
| CC#CN(C(C)=O)C(O)=[OH+] | O | 8.758 |

CC#CN(CC#N)C(=O)O

| ion formed | atom | proton affinity (eV) |
| --- | --- | --- |
| CC#CN(CC#N)C(O)=[OH+] | O | 8.458 |
| CC#CN(CC#N)C(=O)[OH2+] | O | 7.203 |

CC(=O)CN(B(O)O)C(=O)O

| ion formed | atom | proton affinity (eV) |
| --- | --- | --- |
| CC(=O)CN(B(O)O)C(O)=[OH+] | O | 8.945 |
| CC(=[OH+])CN(B(O)O)C(=O)O | O | 8.892 |

CC(=O)CN(C(=O)O)c1ccco1

| ion formed | atom | proton affinity (eV) |
| --- | --- | --- |
| CC(=O)CN(C(O)=[OH+])c1ccco1 | O | 9.144 |
| CC(=[OH+])CN(C(=O)O)c1ccco1 | O | 8.910 |

CC(=O)CN(C(=O)O)c1ccncc1

| ion formed | atom | proton affinity (eV) |
| --- | --- | --- |
| CC(=O)CN(C(=O)O)c1cc[nH+]cc1 | N | 10.001 |
| CC(=O)CN(C(O)=[OH+])c1ccncc1 | O | 9.033 |

CC(=O)CN(CO)C(=O)O

| ion formed | atom | proton affinity (eV) |
| --- | --- | --- |
| CC(=O)CN(CO)C(O)=[OH+] | O | 9.071 |
| CC(=[OH+])CN(CO)C(=O)O | O | 9.025 |
| CC(=O)CN(C[OH2+])C(=O)O | O | 8.990 |

CC(=O)CNC(=O)O

| ion formed | atom | proton affinity (eV) |
| --- | --- | --- |
| CC(=O)CNC(O)=[OH+] | O | 9.024 |
| CC(=[OH+])CNC(=O)O | O | 8.593 |

CC(=O)N(F)C(=O)O

| ion formed | atom | proton affinity (eV) |
| --- | --- | --- |
| CC(=O)N(F)C(O)=[OH+] | O | 8.279 |

CC(=O)NC(=O)O

| ion formed | atom | proton affinity (eV) |
| --- | --- | --- |
| CC(=[OH+])NC(=O)O | O | 8.787 |

CC(=O)NN(C(=O)O)S(C)(=O)=O

| ion formed | atom | proton affinity (eV) |
| --- | --- | --- |
| CC(=[OH+])NN(C(=O)O)S(C)(=O)=O | O | 8.843 |
| CC(=O)NN(C(O)=[OH+])S(C)(=O)=O | O | 8.634 |
| CC(=O)NN(C(=O)O)S(C)(=O)=[OH+] | O | 8.275 |